## Bond strengths (computed, isolated molecules, 298.15 K, some bonds left out, from a machine-learned potential, ±0.02 eV)

### CC(=O)NC1CC(F)C(=O)O1

{"bond": "C-F", "radicals_formed": "CC(=O)NC1C[CH]C(=O)O1 + fluorine atom ([F])", "bond_dissociation_enthalpy_ev": 4.513}
{"bond": "C-H", "radicals_formed": "[CH2]C(=O)NC1CC(F)C(=O)O1 + hydrogen atom ([H])", "bond_dissociation_enthalpy_ev": 4.356}
{"bond": "C-H", "radicals_formed": "CC(=O)NC1[CH]C(F)C(=O)O1 + hydrogen atom ([H])", "bond_dissociation_enthalpy_ev": 4.342}
{"bond": "C-N", "radicals_formed": "CC([NH])=O + O=C1O[CH]CC1F", "bond_dissociation_enthalpy_ev": 4.247}
{"bond": "C-N", "radicals_formed": "acetyl radical (C[C]=O) + [NH]C1CC(F)C(=O)O1", "bond_dissociation_enthalpy_ev": 4.192}
{"bond": "C-H", "radicals_formed": "CC(=O)N[C]1CC(F)C(=O)O1 + hydrogen atom ([H])", "bond_dissociation_enthalpy_ev": 4.182}
{"bond": "C-H", "radicals_formed": "CC(=O)NC1C[C](F)C(=O)O1 + hydrogen atom ([H])", "bond_dissociation_enthalpy_ev": 4.091}
{"bond": "C-C", "radicals_formed": "methyl radical ([CH3]) + O=[C]NC1CC(F)C(=O)O1", "bond_dissociation_enthalpy_ev": 3.905}

### CC(=O)NC1CC(N(C)C)OC1=O

{"bond": "N-H", "radicals_formed": "CC(=O)[N]C1CC(N(C)C)OC1=O + hydrogen atom ([H])", "bond_dissociation_enthalpy_ev": 4.670}
{"bond": "C-H", "radicals_formed": "CC(=O)NC1[CH]C(N(C)C)OC1=O + hydrogen atom ([H])", "bond_dissociation_enthalpy_ev": 4.360}
{"bond": "C-H", "radicals_formed": "[CH2]C(=O)NC1CC(N(C)C)OC1=O + hydrogen atom ([H])", "bond_dissociation_enthalpy_ev": 4.268}
{"bond": "C-N", "radicals_formed": "acetyl radical (C[C]=O) + CN(C)C1CC([NH])C(=O)O1", "bond_dissociation_enthalpy_ev": 4.203}
{"bond": "C-H", "radicals_formed": "CC(=O)NC1C[C](N(C)C)OC1=O + hydrogen atom ([H])", "bond_dissociation_enthalpy_ev": 4.102}
{"bond": "C-H", "radicals_formed": "[CH2]N(C)C1CC(NC(C)=O)C(=O)O1 + hydrogen atom ([H])", "bond_dissociation_enthalpy_ev": 4.081}
{"bond": "C-N", "radicals_formed": "CC([NH])=O + CN(C)C1C[CH]C(=O)O1", "bond_dissociation_enthalpy_ev": 3.939}
{"bond": "C-C", "radicals_formed": "methyl radical ([CH3]) + CN(C)C1CC(N[C]=O)C(=O)O1", "bond_dissociation_enthalpy_ev": 3.887}
{"bond": "C-N", "radicals_formed": "CC(=O)NC1C[CH]OC1=O + C[N]C", "bond_dissociation_enthalpy_ev": 3.653}
{"bond": "C-H", "radicals_formed": "CC(=O)N[C]1CC(N(C)C)OC1=O + hydrogen atom ([H])", "bond_dissociation_enthalpy_ev": 3.625}
{"bond": "C-N", "radicals_formed": "C[N]C1CC(NC(C)=O)C(=O)O1 + methyl radical ([CH3])", "bond_dissociation_enthalpy_ev": 3.535}

### CC(=O)NC1CC(N)C(=O)O1

{"bond": "N-H", "radicals_formed": "CC(=O)[N]C1CC(N)C(=O)O1 + hydrogen atom ([H])", "bond_dissociation_enthalpy_ev": 4.782}
{"bond": "N-H", "radicals_formed": "CC(=O)NC1CC([NH])C(=O)O1 + hydrogen atom ([H])", "bond_dissociation_enthalpy_ev": 4.389}
{"bond": "C-H", "radicals_formed": "CC(=O)NC1[CH]C(N)C(=O)O1 + hydrogen atom ([H])", "bond_dissociation_enthalpy_ev": 4.380}
{"bond": "C-H", "radicals_formed": "[CH2]C(=O)NC1CC(N)C(=O)O1 + hydrogen atom ([H])", "bond_dissociation_enthalpy_ev": 4.267}
{"bond": "C-N", "radicals_formed": "CC([NH])=O + NC1C[CH]OC1=O", "bond_dissociation_enthalpy_ev": 4.250}
{"bond": "C-N", "radicals_formed": "acetyl radical (C[C]=O) + [NH]C1CC(N)C(=O)O1", "bond_dissociation_enthalpy_ev": 4.185}
{"bond": "C-H", "radicals_formed": "CC(=O)N[C]1CC(N)C(=O)O1 + hydrogen atom ([H])", "bond_dissociation_enthalpy_ev": 4.182}
{"bond": "C-C", "radicals_formed": "methyl radical ([CH3]) + NC1CC(N[C]=O)OC1=O", "bond_dissociation_enthalpy_ev": 3.866}
{"bond": "C-N", "radicals_formed": "CC(=O)NC1C[CH]C(=O)O1 + amino radical ([NH2])", "bond_dissociation_enthalpy_ev": 3.580}
{"bond": "C-H", "radicals_formed": "CC(=O)NC1C[C](N)C(=O)O1 + hydrogen atom ([H])", "bond_dissociation_enthalpy_ev": 3.533}

### CC(=O)NC1CC(NC(C)=O)C(=O)O1

{"bond": "N-H", "radicals_formed": "CC(=O)[N]C1CC(NC(C)=O)C(=O)O1 + hydrogen atom ([H])", "bond_dissociation_enthalpy_ev": 4.710}
{"bond": "N-H", "radicals_formed": "CC(=O)[N]C1CC(NC(C)=O)OC1=O + hydrogen atom ([H])", "bond_dissociation_enthalpy_ev": 4.685}
{"bond": "C-H", "radicals_formed": "[CH2]C(=O)NC1CC(NC(C)=O)OC1=O + hydrogen atom ([H])", "bond_dissociation_enthalpy_ev": 4.278}
{"bond": "C-H", "radicals_formed": "[CH2]C(=O)NC1CC(NC(C)=O)C(=O)O1 + hydrogen atom ([H])", "bond_dissociation_enthalpy_ev": 4.274}
{"bond": "C-N", "radicals_formed": "CC([NH])=O + CC(=O)NC1C[CH]OC1=O", "bond_dissociation_enthalpy_ev": 4.226}
{"bond": "C-H", "radicals_formed": "CC(=O)NC1[CH]C(NC(C)=O)C(=O)O1 + hydrogen atom ([H])", "bond_dissociation_enthalpy_ev": 4.219}
{"bond": "C-H", "radicals_formed": "CC(=O)N[C]1CC(NC(C)=O)C(=O)O1 + hydrogen atom ([H])", "bond_dissociation_enthalpy_ev": 4.199}
{"bond": "C-N", "radicals_formed": "CC(=O)NC1CC([NH])C(=O)O1 + acetyl radical (C[C]=O)", "bond_dissociation_enthalpy_ev": 4.183}
{"bond": "C-N", "radicals_formed": "acetyl radical (C[C]=O) + CC(=O)NC1CC([NH])OC1=O", "bond_dissociation_enthalpy_ev": 4.180}
{"bond": "C-N", "radicals_formed": "CC(=O)NC1C[CH]C(=O)O1 + CC([NH])=O", "bond_dissociation_enthalpy_ev": 3.961}
{"bond": "C-C", "radicals_formed": "methyl radical ([CH3]) + CC(=O)NC1CC(N[C]=O)OC1=O", "bond_dissociation_enthalpy_ev": 3.886}
{"bond": "C-C", "radicals_formed": "CC(=O)NC1CC(N[C]=O)C(=O)O1 + methyl radical ([CH3])", "bond_dissociation_enthalpy_ev": 3.873}
{"bond": "C-H", "radicals_formed": "CC(=O)N[C]1CC(NC(C)=O)OC1=O + hydrogen atom ([H])", "bond_dissociation_enthalpy_ev": 3.674}

### CC(=O)NC1CC(O)C(=O)O1

{"bond": "N-H", "radicals_formed": "CC(=O)[N]C1CC(O)C(=O)O1 + hydrogen atom ([H])", "bond_dissociation_enthalpy_ev": 4.710}
{"bond": "O-H", "radicals_formed": "CC(=O)NC1CC([O])C(=O)O1 + hydrogen atom ([H])", "bond_dissociation_enthalpy_ev": 4.635}
{"bond": "C-H", "radicals_formed": "CC(=O)NC1[CH]C(O)C(=O)O1 + hydrogen atom ([H])", "bond_dissociation_enthalpy_ev": 4.386}
{"bond": "C-H", "radicals_formed": "[CH2]C(=O)NC1CC(O)C(=O)O1 + hydrogen atom ([H])", "bond_dissociation_enthalpy_ev": 4.271}
{"bond": "C-N", "radicals_formed": "CC([NH])=O + O=C1O[CH]CC1O", "bond_dissociation_enthalpy_ev": 4.231}
{"bond": "C-H", "radicals_formed": "CC(=O)N[C]1CC(O)C(=O)O1 + hydrogen atom ([H])", "bond_dissociation_enthalpy_ev": 4.177}
{"bond": "C-N", "radicals_formed": "acetyl radical (C[C]=O) + [NH]C1CC(O)C(=O)O1", "bond_dissociation_enthalpy_ev": 4.174}
{"bond": "C-O", "radicals_formed": "CC(=O)NC1C[CH]C(=O)O1 + hydroxyl radical ([OH])", "bond_dissociation_enthalpy_ev": 3.900}
{"bond": "C-C", "radicals_formed": "methyl radical ([CH3]) + O=[C]NC1CC(O)C(=O)O1", "bond_dissociation_enthalpy_ev": 3.887}
{"bond": "C-H", "radicals_formed": "CC(=O)NC1C[C](O)C(=O)O1 + hydrogen atom ([H])", "bond_dissociation_enthalpy_ev": 3.701}

### CC(=O)NC1CC(O)OC1=O

{"bond": "N-H", "radicals_formed": "CC(=O)[N]C1CC(O)OC1=O + hydrogen atom ([H])", "bond_dissociation_enthalpy_ev": 4.715}
{"bond": "O-H", "radicals_formed": "CC(=O)NC1CC([O])OC1=O + hydrogen atom ([H])", "bond_dissociation_enthalpy_ev": 4.672}
{"bond": "C-O", "radicals_formed": "CC(=O)NC1C[CH]OC1=O + hydroxyl radical ([OH])", "bond_dissociation_enthalpy_ev": 4.420}
{"bond": "C-H", "radicals_formed": "CC(=O)NC1[CH]C(O)OC1=O + hydrogen atom ([H])", "bond_dissociation_enthalpy_ev": 4.304}
{"bond": "C-H", "radicals_formed": "CC(=O)NC1C[C](O)OC1=O + hydrogen atom ([H])", "bond_dissociation_enthalpy_ev": 4.294}
{"bond": "C-H", "radicals_formed": "[CH2]C(=O)NC1CC(O)OC1=O + hydrogen atom ([H])", "bond_dissociation_enthalpy_ev": 4.284}
{"bond": "C-N", "radicals_formed": "acetyl radical (C[C]=O) + [NH]C1CC(O)OC1=O", "bond_dissociation_enthalpy_ev": 4.222}
{"bond": "C-N", "radicals_formed": "CC([NH])=O + O=C1[CH]CC(O)O1", "bond_dissociation_enthalpy_ev": 3.986}
{"bond": "C-C", "radicals_formed": "methyl radical ([CH3]) + O=[C]NC1CC(O)OC1=O", "bond_dissociation_enthalpy_ev": 3.928}
{"bond": "C-H", "radicals_formed": "CC(=O)N[C]1CC(O)OC1=O + hydrogen atom ([H])", "bond_dissociation_enthalpy_ev": 3.693}